# Isomers of C7H6F2O, computed (isolated molecules, 298.15 K, from a machine-learned potential, ±0.5 kcal/mol)

| isomer | enthalpy above the lowest of these (kcal/mol) |
| --- | --- |
| Oc1cccc(C(F)F)c1 | 0.0 |
| FCOc1cccc(F)c1 | 11.5 |
| O=C1C=CC=C[C@H]1C(F)F | 18.0 |
| FC(F)/C=C/c1ccco1 | 25.4 |
| C#CCC(=O)/C=C/C(F)F | 58.4 |